**Heats of reaction, calculated (gas phase, 298.15 K, ±0.7 kcal/mol)**

| reaction | type | heat of reaction (kcal/mol) |
| --- | --- | --- |
| NCCC(=O)NCC(=O)O + O (water) ⇌ NCC(=O)O (glycine) + NCCC(=O)O | hydrolysis of the C(=O)-N bond | 6.9 |
| NCCC(=O)NCC(=O)O + ClCl (chlorine) ⇌ NCC(Cl)C(=O)NCC(=O)O + Cl (hydrogen chloride) | chlorination of a saturated carbon | -27.4 |
| Cc1cc(N(C)C)on1 + ClCl (chlorine) ⇌ Cc1cc(N(C)CCl)on1 + Cl (hydrogen chloride) | chlorination of a saturated carbon | -31.7 |
| Cc1cc(N(C)C)on1 + O[N+](=O)[O-] (nitric acid) ⇌ Cc1noc(N(C)C)c1[N+](=O)[O-] + O (water) | nitration of the aromatic ring with nitric acid | -26.5 |
| c1cn(C2CC2)nn1 + O[N+](=O)[O-] (nitric acid) ⇌ O=[N+]([O-])c1cnnn1C1CC1 + O (water) | nitration of the aromatic ring with nitric acid | -22.1 |
| c1cn(C2CC2)nn1 + ClCl (chlorine) ⇌ ClC1(n2ccnn2)CC1 + Cl (hydrogen chloride) | chlorination of a saturated carbon | -27.2 |